Reaction energies (calculated, isolated molecules, 298.15 K, ±0.03 eV)

reaction: type; ΔH (eV); Gibbs energy of reaction (eV)
O=C1CC(Br)CCN1Cc1ccccc1 -> O=C1CC=CCN1Cc1ccccc1 + Br (hydrogen bromide): loss of hydrogen bromide; 0.717; 0.198
O=C1CC(Br)CCN1Cc1ccccc1 + ClCl (chlorine) -> O=C1CC(Br)CC(Cl)N1Cc1ccccc1 + Cl (hydrogen chloride): chlorination of a saturated carbon; -1.402; -1.386
O=C1CC(Br)CCN1Cl + ClCl (chlorine) -> O=C1CC(Br)CC(Cl)N1Cl + Cl (hydrogen chloride): chlorination of a saturated carbon; -1.315; -1.291
O=C1CC(Br)CCN1Cl + ClCl (chlorine) -> O=C1CC(Br)C(Cl)CN1Cl + Cl (hydrogen chloride): chlorination of a saturated carbon; -1.223; -1.196
O=C1CC(C(=O)O)CCN1 -> O=C1CCCCN1 + O=C=O (carbon dioxide): loss of carbon dioxide; -0.278; -0.735
O=C1CC(C(=O)O)CCN1 + C (methane) -> CC1CCNC(=O)C1 + O=CO (formic acid): exchange of groups with methane; 0.335; 0.259
O=C1CC(C(F)(F)F)CCN1C1CC1 + [H][H] (hydrogen) -> CCCN1CCC(C(F)(F)F)CC1=O: opening of the three-membered ring with hydrogen; -1.733; -1.399
O=C1CC(C(F)(F)F)CCN1C1CC1 + ClCl (chlorine) -> O=C1CC(Cl)(C(F)(F)F)CCN1C1CC1 + Cl (hydrogen chloride): chlorination of a saturated carbon; -1.274; -1.217
O=C1CC(C(F)(F)F)CCN1CO + C (methane) -> CC1CCN(CO)C(=O)C1 + FC(F)F (fluoroform): exchange of groups with methane; 0.343; 0.265
O=C1CC(C(F)(F)F)CCN1CO + ClCl (chlorine) -> O=C1CC(C(F)(F)F)CCN1C(O)Cl + Cl (hydrogen chloride): chlorination of a saturated carbon; -1.398; -1.346
O=C1CC(C(F)(F)F)CCN1Cc1ccccc1 + O[N+](=O)[O-] (nitric acid) -> O=C1CC(C(F)(F)F)CCN1Cc1ccccc1[N+](=O)[O-] + O (water): nitration of the aromatic ring with nitric acid; -1.219; -1.121
O=C1CC(C(F)(F)F)CCN1Cc1ccccc1 + C (methane) -> CN1CCC(C(F)(F)F)CC1=O + Cc1ccccc1 (toluene): exchange of groups with methane; 0.215; 0.033
O=C1CC(C(F)(F)F)CCN1S + ClCl (chlorine) -> O=C1CC(Cl)(C(F)(F)F)CCN1S + Cl (hydrogen chloride): chlorination of a saturated carbon; -1.165; -1.117
O=C1CC(C(F)(F)F)CCN1S + C (methane) -> CC1CCN(S)C(=O)C1 + FC(F)F (fluoroform): exchange of groups with methane; 0.333; 0.258
O=C1CC(C(F)(F)F)CCN1[N+](=O)[O-] + ClCl (chlorine) -> O=C1CC(C(F)(F)F)C(Cl)CN1[N+](=O)[O-] + Cl (hydrogen chloride): chlorination of a saturated carbon; -1.130; -1.085
O=C1CC(C(F)(F)F)CCN1[N+](=O)[O-] + ClCl (chlorine) -> O=C1C(Cl)C(C(F)(F)F)CCN1[N+](=O)[O-] + Cl (hydrogen chloride): chlorination of a saturated carbon; -0.979; -0.944